Enthalpies of isomers (calculated, isolated molecules, 298.15 K)

C13H22N4O3S2 (±4 kJ/mol):

isomer: ΔH relative to the lowest isomer listed (kJ/mol)
CS(=O)(=O)[C@@]1(Cc2cn[nH]c2)CSN[C@@H]1O[C@@H]1CCCCN1: 0.0
COC(=O)c1snnc1[C@@H](OC)[C@@H]1CCS[C@@H](NN)C[C@H]1C: 93.9

C7H14F2OSi (±0.9 kJ/mol):

C[Si](C)(C)/C=C(\O)CC(F)F: 0.0
C[Si](C)(C)/C=C(/O)CC(F)F: 0.3